Calculated bond dissociation enthalpies of O=C=C(S)Cc1ccncc1 (gas phase, 298.15 K, ±2 kJ/mol)

bond: radicals formed, bond dissociation enthalpy (kJ/mol)
C-S: O=C=[C]Cc1ccncc1 + [SH], 322
C-C: O=C=[C]S + [CH2]c1ccncc1, 287
C-C: [CH2]C(S)=C=O + [c]1ccncc1, 387
S-H: O=C=C([S])Cc1ccncc1 + [H], 303
C-H: O=C=C(S)[CH]c1ccncc1 + [H], 343
C-H: O=C=C(S)Cc1[c]cncc1 + [H], 475
C-H: O=C=C(S)Cc1c[c]ncc1 + [H], 449